Vibrations, computed (gas phase, harmonic):

NC[C@H]1[C@@](Cl)(CC(=O)C2CCC2)CC[C@H]2SCC[C@]21F, C15H23ClFNOS

Vibrational wavenumbers, cm⁻¹: 6, 20, 37, 49, 79, 85, 121, 131, 166, 174, 193, 198, 226, 244, 251, 270, 271, 293, 314, 322, 336, 353, 361, 428, 448, 473, 511, 524, 546, 562, 591, 653, 690, 707, 719, 746, 771, 789, 805, 831, 841, 866, 887, 907, 920, 933, 942, 951, 963, 967, 974, 1006, 1021, 1025, 1041, 1057, 1065, 1084, 1102, 1110, 1126, 1133, 1142, 1159, 1169, 1196, 1199, 1208, 1220, 1229, 1237, 1250, 1252, 1263, 1265, 1279, 1280, 1294, 1310, 1331, 1345, 1353, 1362, 1372, 1377, 1381, 1394, 1406, 1429, 1459, 1474, 1486, 1489, 1493, 1497, 1505, 1508, 1519, 1675, 1768, 3030, 3044, 3045, 3054, 3056, 3060, 3070, 3072, 3073, 3078, 3079, 3085, 3102, 3106, 3116, 3124, 3129, 3135, 3145, 3145, 3150, 3517, 3606
Zero-point energy: 962 kJ/mol
Entropy at 298.15 K (vibrations below 60 cm^-1 counted as 60): 607.6 J/(mol K)
Rotational constants (GHz): 0.499, 0.177, 0.158

NC[C@H]1[C@@](Cl)(CC(=O)C2CCC2)CC[C@H]2SCC[C@@]21F, C15H23ClFNOS

Vibrational wavenumbers, cm⁻¹: 11, 30, 52, 74, 108, 117, 128, 148, 152, 170, 184, 192, 224, 239, 259, 280, 294, 300, 305, 306, 342, 347, 378, 393, 454, 476, 508, 543, 567, 596, 626, 645, 690, 714, 720, 766, 779, 787, 802, 825, 853, 870, 886, 891, 928, 934, 942, 950, 957, 966, 987, 996, 1010, 1027, 1033, 1042, 1068, 1079, 1096, 1112, 1140, 1142, 1152, 1159, 1179, 1188, 1207, 1210, 1216, 1230, 1247, 1253, 1262, 1268, 1276, 1281, 1286, 1301, 1305, 1314, 1338, 1349, 1360, 1366, 1375, 1384, 1392, 1407, 1428, 1450, 1478, 1484, 1487, 1492, 1498, 1506, 1518, 1526, 1653, 1764, 2999, 3029, 3053, 3053, 3058, 3066, 3069, 3071, 3079, 3080, 3082, 3085, 3098, 3106, 3113, 3119, 3120, 3123, 3129, 3140, 3144, 3517, 3607
Zero-point energy: 963 kJ/mol
Entropy at 298.15 K (vibrations below 60 cm^-1 counted as 60): 599.0 J/(mol K)
Rotational constants (GHz): 0.671, 0.161, 0.150